Enthalpies of isomers, calculated (gas phase, 298.15 K):

C11H11F3O2 (±0.3 kcal/mol)

| isomer | ΔH relative to the lowest isomer listed (kcal/mol) |
| --- | --- |
| OCCc1cccc(/C=C/OC(F)(F)F)c1 | 0.3 |
| OCCc1cccc(/C=C\OC(F)(F)F)c1 | 0.0 |

C4H6Cl2O (±0.17 kcal/mol)

| isomer | ΔH relative to the lowest isomer listed (kcal/mol) |
| --- | --- |
| O[C@H](Cl)/C=C\CCl | 1.6 |
| O[C@H](Cl)/C=C/CCl | 0.0 |

C8H12O2 (±0.2 kcal/mol)

| isomer | ΔH relative to the lowest isomer listed (kcal/mol) |
| --- | --- |
| O=C(/C=C\CO)CC1CC1 | 0.1 |
| O=C(/C=C/CO)CC1CC1 | 0.0 |

C8H12O3 (±0.5 kcal/mol)

| isomer | ΔH relative to the lowest isomer listed (kcal/mol) |
| --- | --- |
| C=CC/C(O)=C/C(=O)COC | 27.0 |
| C=CCOC(=O)OCC1CC1 | 26.9 |
| C=C(C(=O)OC)[C@H]1CCOC1 | 15.8 |
| C=C[C@H](C=O)OC(=O)CCC | 12.2 |
| COC(=O)/C=C(/C)CC(C)=O | 0.0 |

C7H9NO3 (±0.5 kcal/mol)

| isomer | ΔH relative to the lowest isomer listed (kcal/mol) |
| --- | --- |
| C#C[C@H]1CCC[C@H]([N+](=O)[O-])O1 | 105.1 |
| C#C[C@H](N)C(=O)OCC(C)=O | 42.2 |
| C#CCOC(=O)[C@H](N)C(C)=O | 41.2 |
| COC(=O)[C@H]1CO[C@H](C#N)C1 | 12.9 |
| COC(=O)[C@H]1C[C@H](C#N)CO1 | 12.4 |
| CC(=O)O[C@H]1CO[C@@H](C#N)C1 | 8.3 |
| C[C@H](Nc1ccco1)C(=O)O | 4.3 |
| N#C[C@H]1CCC[C@H](C(=O)O)O1 | 0.0 |

C9H12OS (±0.2 kcal/mol)

| isomer | ΔH relative to the lowest isomer listed (kcal/mol) |
| --- | --- |
| C=C/C=C(/CC=C)C(=O)SC | 2.1 |
| C=C/C=C(\CC=C)C(=O)SC | 0.0 |

C9H14N4O4S (±0.3 kcal/mol)

| isomer | ΔH relative to the lowest isomer listed (kcal/mol) |
| --- | --- |
| CN[C@H](C)Oc1ncc(S(N)(=O)=O)cc1/C=N\O | 1.8 |
| CN[C@H](C)Oc1ncc(S(N)(=O)=O)cc1/C=N/O | 0.0 |

C12H21N5O2S (±0.3 kcal/mol)

| isomer | ΔH relative to the lowest isomer listed (kcal/mol) |
| --- | --- |
| CN[C@H]1CCC[C@H]([C@H](OC(N)=O)c2cc[nH]n2)SCN1 | 3.8 |
| CN[C@H]1CCC[C@@H]([C@@H](OC(N)=O)c2cc[nH]n2)SCN1 | 2.8 |
| CN[C@H]1CCC[C@H]([C@@H](OC(N)=O)c2cc[nH]n2)SCN1 | 0.6 |
| CN[C@H]1CCC[C@@H]([C@H](OC(N)=O)c2cc[nH]n2)SCN1 | 0.0 |